Conformers, calculated (isolated molecules, atoms numbered as in the SMILES, hydrogens last, machine-learned potential, ±0.1 kcal/mol)

**[N-]=[N+]=CC(=O)Cc1ccccc1**

{"conformer": "1", "shape": "N2-C3-C4-O5 0°; C3-C4-C6-C7 15°; C4-C6-C7-C8 82°", "delta_e_kcal_per_mol": 0.00}
{"conformer": "2", "shape": "N2-C3-C4-O5 -180°; C3-C4-C6-C7 -77°; C4-C6-C7-C8 121°", "delta_e_kcal_per_mol": 0.98}
{"conformer": "3", "shape": "N2-C3-C4-O5 -180°; C3-C4-C6-C7 -178°; C4-C6-C7-C8 87°", "delta_e_kcal_per_mol": 2.81}

**C=Cc1ccc(SC)c(/C=C/C2(C(F)(F)F)SCCS2)c1**

{"conformer": "1", "shape": "C1-C2-C3-C4 10°; C5-C6-S7-C8 114°; C6-C9-C10-C11 147°; C10-C11-C12-C13 117°; C11-C12-C13-F14 -66°", "delta_e_kcal_per_mol": 0.00}
{"conformer": "2", "shape": "C1-C2-C3-C4 -167°; C5-C6-S7-C8 115°; C6-C9-C10-C11 144°; C10-C11-C12-C13 -136°; C11-C12-C13-F14 -54°", "delta_e_kcal_per_mol": 0.03}
{"conformer": "3", "shape": "C1-C2-C3-C4 -171°; C5-C6-S7-C8 115°; C6-C9-C10-C11 148°; C10-C11-C12-C13 2°; C11-C12-C13-F14 58°", "delta_e_kcal_per_mol": 0.10}
{"conformer": "4", "shape": "C1-C2-C3-C4 -172°; C5-C6-S7-C8 115°; C6-C9-C10-C11 148°; C10-C11-C12-C13 0°; C11-C12-C13-F14 -58°", "delta_e_kcal_per_mol": 0.17}
{"conformer": "5", "shape": "C1-C2-C3-C4 -4°; C5-C6-S7-C8 -114°; C6-C9-C10-C11 -143°; C10-C11-C12-C13 150°; C11-C12-C13-F14 -56°", "delta_e_kcal_per_mol": 0.21}

**C=Cc1ccc(SC)c(/C=C\C2(C(F)(F)F)SCCS2)c1**

{"conformer": "1", "shape": "C1-C2-C3-C4 -167°; C5-C6-S7-C8 -8°; C6-C9-C10-C11 118°; C10-C11-C12-C13 -158°; C11-C12-C13-F14 -56°", "delta_e_kcal_per_mol": 0.00}
{"conformer": "2", "shape": "C1-C2-C3-C4 -8°; C5-C6-S7-C8 -7°; C6-C9-C10-C11 115°; C10-C11-C12-C13 -165°; C11-C12-C13-F14 -63°", "delta_e_kcal_per_mol": 0.90}
{"conformer": "3", "shape": "C1-C2-C3-C4 -15°; C5-C6-S7-C8 111°; C6-C9-C10-C11 126°; C10-C11-C12-C13 -153°; C11-C12-C13-F14 -177°", "delta_e_kcal_per_mol": 0.96}
{"conformer": "4", "shape": "C1-C2-C3-C4 -16°; C5-C6-S7-C8 112°; C6-C9-C10-C11 127°; C10-C11-C12-C13 -160°; C11-C12-C13-F14 56°", "delta_e_kcal_per_mol": 1.38}
{"conformer": "5", "shape": "C1-C2-C3-C4 -5°; C5-C6-S7-C8 111°; C6-C9-C10-C11 121°; C10-C11-C12-C13 112°; C11-C12-C13-F14 -62°", "delta_e_kcal_per_mol": 1.66}

**O=C(O)c1cccc(C2CC2)c1**

{"conformer": "1", "shape": "O1-C2-O3-H13 0°; O1-C2-C4-C5 -180°; C7-C8-C9-C10 146°", "delta_e_kcal_per_mol": 0.00}
{"conformer": "2", "shape": "O1-C2-O3-H13 0°; O1-C2-C4-C5 0°; C7-C8-C9-C10 145°", "delta_e_kcal_per_mol": 0.14}
{"conformer": "3", "shape": "O1-C2-O3-H13 0°; O1-C2-C4-C5 0°; C7-C8-C9-C10 35°", "delta_e_kcal_per_mol": 0.25}
{"conformer": "4", "shape": "O1-C2-O3-H13 0°; O1-C2-C4-C5 180°; C7-C8-C9-C10 56°", "delta_e_kcal_per_mol": 1.19}
{"conformer": "5", "shape": "O1-C2-O3-H13 0°; O1-C2-C4-C5 -1°; C7-C8-C9-C10 126°", "delta_e_kcal_per_mol": 1.20}

**C1CC[C@@H]2CNN[C@@H]2OC1**

{"conformer": "1", "shape": "differs in other angles", "delta_e_kcal_per_mol": 0.00}
{"conformer": "2", "shape": "differs in other angles", "delta_e_kcal_per_mol": 1.81}
{"conformer": "3", "shape": "differs in other angles", "delta_e_kcal_per_mol": 6.98}

**O=S(=O)(Nc1ccnnc1)c1cc2c(c3ccccc13)CCS2**

{"conformer": "1", "shape": "O1-S2-N4-C5 61°; S2-N4-C5-C6 -38°; O1-S2-C11-C12 -3°", "delta_e_kcal_per_mol": 0.00}
{"conformer": "2", "shape": "O1-S2-N4-C5 168°; S2-N4-C5-C6 48°; O1-S2-C11-C12 139°", "delta_e_kcal_per_mol": 0.01}
{"conformer": "3", "shape": "O1-S2-N4-C5 -165°; S2-N4-C5-C6 128°; O1-S2-C11-C12 -139°", "delta_e_kcal_per_mol": 1.06}
{"conformer": "4", "shape": "O1-S2-N4-C5 167°; S2-N4-C5-C6 -133°; O1-S2-C11-C12 138°", "delta_e_kcal_per_mol": 1.08}
{"conformer": "5", "shape": "O1-S2-N4-C5 165°; S2-N4-C5-C6 9°; O1-S2-C11-C12 109°", "delta_e_kcal_per_mol": 2.58}